**Geometry, computed (gas phase, Å, at the energy minimum)**

35
C12H13N5O3SSi
C -2.871 -1.229 1.834
H 2.238 2.159 -1.103
H 3.048 -2.530 -2.080
C 3.010 -1.761 -1.308
C -4.199 0.237 2.839
H 3.403 1.240 -0.155
H -5.772 -1.103 3.148
O -5.957 1.180 3.904
C 0.951 -0.174 -3.000
H 0.721 0.800 -3.431
C -1.769 0.951 1.951
N 5.899 1.006 -3.757
S -1.360 -1.598 1.035
C 1.381 0.804 0.259
C -4.048 -1.875 2.150
Si 2.524 -0.121 -2.026
H -1.527 1.675 2.726
H -0.256 -0.359 2.764
H 3.990 -1.703 -0.835
H -4.371 -2.887 1.994
C 2.440 1.179 -0.666
H 0.123 -0.467 -2.353
C -0.620 -0.067 1.778
N -4.826 1.351 3.451
C 0.480 0.406 0.958
O 5.049 1.041 -4.857
N 3.804 0.675 -4.448
N -4.855 -0.957 2.763
H -1.926 1.491 1.015
C 3.914 0.436 -3.173
C -2.957 0.111 2.268
H 2.284 -2.068 -0.555
H 1.023 -0.894 -3.815
O -4.199 2.402 3.485
N 5.232 0.649 -2.759

Structure: C[Si](C)(CC#C[C@H]1Cc2c(c[nH]c2[N+](=O)[O-])S1)c1nnon1

37
C13H16N6O2
C -0.025 -1.191 1.938
H -1.881 -0.477 -3.284
H -1.564 -3.150 4.142
H 1.462 -0.754 -1.068
H 0.819 -3.072 4.533
H 1.862 -2.211 3.390
H -3.617 0.634 -0.710
N 2.332 1.558 -4.070
H 0.826 -1.293 4.502
N 0.576 1.781 -0.864
N 0.253 0.421 -4.300
C 0.694 -1.500 0.775
H -1.096 3.060 -0.622
N -0.175 -2.247 2.887
H 2.730 2.383 -2.215
O 1.172 -2.751 0.597
C -0.003 3.088 -0.605
C 2.008 1.834 -2.808
H 0.335 3.455 0.363
N -2.028 0.787 -1.654
C -0.083 0.742 -3.042
H -0.822 1.911 1.442
O -3.286 0.218 -1.510
C 1.430 0.846 -4.745
H 1.682 0.585 -5.764
H 0.792 -3.260 1.333
H 0.345 3.775 -1.372
C -0.363 0.957 1.229
H -1.638 -1.372 4.158
C 0.901 -0.521 -0.174
C 0.808 1.449 -2.219
C -1.420 0.279 -2.655
C 0.893 -2.198 3.887
C -1.484 -2.253 3.530
H -2.260 -2.275 2.768
N -0.538 0.005 2.153
C 0.365 0.753 0.052

Structure: CN(C)c1ncc(N(C)c2cncnc2/C=N/O)cc1O

26
C7H7ClF3N5O3
C 1.902 2.498 1.338
C 1.207 1.647 0.285
H -2.781 -0.824 -2.506
H 1.504 0.353 3.183
H 1.602 1.880 -0.703
N -0.009 -1.047 3.387
H 2.375 4.444 1.686
N -1.022 -1.695 0.115
F -0.256 -2.888 -2.704
C -1.103 -1.960 -3.143
O 2.321 2.050 2.390
H -1.349 -2.648 0.125
N 0.844 -0.261 2.725
C -1.417 -0.882 -0.887
O -1.223 0.317 -0.934
C -0.391 -1.219 1.265
H 0.136 1.855 0.283
Cl -3.070 -2.983 -1.622
N -0.766 -1.635 2.497
O 1.438 0.263 0.480
H 1.644 4.162 0.143
C 0.652 -0.336 1.391
C -2.114 -1.560 -2.070
F -0.394 -0.898 -3.517
N 1.990 3.807 1.014
F -1.720 -2.440 -4.219

Structure: NC(=O)COc1[nH]nnc1NC(=O)[C@H](Cl)C(F)(F)F